# Computed bond lengths and angles (isolated molecules, atoms numbered as in the SMILES, hydrogens last)

## CCO[C@@H]1C[C@@H]([N+](=O)[O-])CO[C@@H]2[C@H]1CO[C@@H]2F

bond: length (Å)
C1-C2: 1.508
C2-O3: 1.420
O3-C4: 1.420
C4-C5: 1.529
C5-C6: 1.515
C6-N7: 1.518
N7=O8: 1.220
N7-O9: 1.219
C6-C10: 1.519
C10-O11: 1.409
O11-C12: 1.405
C12-C13: 1.546
C13-C14: 1.538
C14-O15: 1.440
O15-C16: 1.369
C16-F17: 1.383
C13-C4: 1.521
C16-C12: 1.524

angle: value (degrees)
C1-C2-O3: 108.0
C2-O3-C4: 113.1
O3-C4-C5: 107.9
O3-C4-C13: 105.7
C5-C4-C13: 113.1
C4-C5-C6: 117.5
C5-C6-N7: 111.5
C5-C6-C10: 115.6
N7-C6-C10: 107.6
C6-N7-O8: 116.2
C6-N7-O9: 118.6
O8-N7-O9: 125.2
C6-C10-O11: 111.2
C10-O11-C12: 114.3

## CCO[C@@H]1C[C@H]([N+](=O)[O-])CO[C@@H]2[C@@H]1CO[C@H]2F

bond: length (Å)
C1-C2: 1.508
C2-O3: 1.419
O3-C4: 1.413
C4-C5: 1.541
C5-C6: 1.528
C6-N7: 1.501
N7=O8: 1.223
N7-O9: 1.220
C6-C10: 1.539
C10-O11: 1.405
O11-C12: 1.414
C12-C13: 1.530
C13-C14: 1.523
C14-O15: 1.434
O15-C16: 1.376
C16-F17: 1.387
C13-C4: 1.517
C16-C12: 1.532

angle: value (degrees)
C1-C2-O3: 107.9
C2-O3-C4: 113.8
O3-C4-C5: 110.3
O3-C4-C13: 107.7
C5-C4-C13: 112.6
C4-C5-C6: 115.3
C5-C6-N7: 107.4
C5-C6-C10: 114.8
N7-C6-C10: 105.6
C6-N7-O8: 116.7
C6-N7-O9: 118.0
O8-N7-O9: 125.4
C6-C10-O11: 113.6
C10-O11-C12: 113.1

## O=S(=O)(NCO[C@@H]1CCCS[C@@H]1CO)c1ccccc1

bond: length (Å)
O1=S2: 1.427
S2=O3: 1.425
S2-N4: 1.638
N4-C5: 1.437
C5-O6: 1.417
O6-C7: 1.418
C7-C8: 1.524
C8-C9: 1.524
C9-C10: 1.519
C10-S11: 1.809
S11-C12: 1.815
C12-C13: 1.524
C13-O14: 1.419
S2-C15: 1.768
C15:C16: 1.390
C16:C17: 1.390
C17:C18: 1.391
C18:C19: 1.392
C19:C20: 1.390
C12-C7: 1.533
C20:C15: 1.393

angle: value (degrees)
O1-S2-O3: 122.3
O1-S2-N4: 106.6
O1-S2-C15: 107.7
O3-S2-N4: 105.7
O3-S2-C15: 106.9
N4-S2-C15: 106.7
S2-N4-C5: 119.3
N4-C5-O6: 112.5
C5-O6-C7: 117.6
O6-C7-C8: 108.0
O6-C7-C12: 112.3
C8-C7-C12: 111.4
C7-C8-C9: 112.1
C8-C9-C10: 112.0

## Cc1c[nH]c(=O)nc1N

bond: length (Å)
C1-C2: 1.496
C2:C3: 1.352
C3:N4: 1.355
N4:C5: 1.404
C5=O6: 1.214
C5:N7: 1.372
N7:C8: 1.310
C8-N9: 1.358
C8:C2: 1.443

angle: value (degrees)
C1-C2-C3: 123.2
C1-C2-C8: 122.3
C3-C2-C8: 114.6
C2-C3-N4: 120.7
C3-N4-C5: 123.6
N4-C5-O6: 119.0
N4-C5-N7: 116.2
O6-C5-N7: 124.8
C5-N7-C8: 119.9
N7-C8-N9: 116.8
N7-C8-C2: 125.0
N9-C8-C2: 118.2

## COC[C@@H]1S[C@@H](F)C[C@H]([C@H](O)[C@H]2C[C@H](C)CC[C@H]2N)N1C=O

bond: length (Å)
C1-O2: 1.416
O2-C3: 1.409
C3-C4: 1.530
C4-S5: 1.817
S5-C6: 1.812
C6-F7: 1.383
C6-C8: 1.507
C8-C9: 1.534
C9-C10: 1.534
C10-O11: 1.413
C10-C12: 1.536
C12-C13: 1.528
C13-C14: 1.532
C14-C15: 1.527
C14-C16: 1.530
C16-C17: 1.527
C17-C18: 1.529
C18-N19: 1.477
C9-N20: 1.466
N20-C21: 1.364
C21=O22: 1.214
N20-C4: 1.456
C18-C12: 1.537

angle: value (degrees)
C1-O2-C3: 113.4
O2-C3-C4: 112.6
C3-C4-S5: 111.1
C3-C4-N20: 114.9
S5-C4-N20: 113.2
C4-S5-C6: 97.4
S5-C6-F7: 105.7
S5-C6-C8: 110.2
F7-C6-C8: 108.5
C6-C8-C9: 114.7
C8-C9-C10: 111.2
C8-C9-N20: 112.2
C10-C9-N20: 117.7
C9-C10-O11: 110.4